Reaction enthalpies from bond strengths (calculated, gas phase, 298.15 K, bond dissociation enthalpies in kcal/mol, from a machine-learned potential, ±0.6 kcal/mol):

N#Cc1ccc(C(C#N)CCCl)cc1 + CCl (chloromethane) -> C (methane) + N#Cc1ccc(C(C#N)CCCl)c(Cl)c1: ΔH -2.4 kcal/mol
  broken: H-C in N#Cc1ccc(C(C#N)CCCl)cc1 113.6, C-Cl in CCl (chloromethane) 83.6
  formed: H-C in C (methane) 104.7, C-Cl in N#Cc1ccc(C(C#N)CCCl)c(Cl)c1 94.9